Computed positions (Å) and forces (eV/Å, ±0.009), distorted molecules. Atoms in the order of the SMILES, hydrogens last

## O=CN(CC(=O)O)Cc1ccc(F)cc1

Energy above the relaxed shape: 0.37 eV

O1: at (-3.34, 1.34, 1.26); force (0.38, -0.64, 0.10)
C2: at (-2.56, 0.39, 1.30); force (-2.41, 1.26, 0.24)
N3: at (-1.29, 0.48, 0.95); force (1.92, -0.88, -0.49)
C4: at (-0.74, 1.73, 0.55); force (1.49, -0.74, -0.81)
C5: at (0.03, 2.39, 1.65); force (0.41, -0.72, 0.43)
O6: at (0.27, 1.92, 2.73); force (-0.26, -0.11, 0.15)
O7: at (0.53, 3.54, 1.23); force (0.41, 1.35, -0.19)
C8: at (-0.41, -0.67, 1.09); force (0.66, -0.08, 1.29)
C9: at (0.30, -1.06, -0.17); force (0.20, -0.15, -1.05)
C10: at (1.70, -1.16, -0.24); force (-1.17, -0.12, -0.32)
C11: at (2.35, -1.53, -1.42); force (0.29, -0.06, -0.38)
C12: at (1.56, -1.81, -2.56); force (1.51, 0.70, 2.92)
F13: at (2.17, -2.13, -3.66); force (0.52, -0.47, -1.53)
C14: at (0.21, -1.72, -2.48); force (-1.32, -0.47, -2.62)
C15: at (-0.43, -1.33, -1.33); force (-0.86, 0.26, 1.15)
H16: at (-2.90, -0.60, 1.63); force (0.18, -0.22, 0.01)
H17: at (-0.04, 1.60, -0.34); force (-0.89, 0.06, 1.09)
H18: at (-1.53, 2.37, 0.25); force (-0.96, 0.78, -0.39)
H19: at (1.02, 3.94, 1.97); force (-0.20, -0.29, -0.24)
H20: at (-1.03, -1.50, 1.45); force (0.21, 0.26, -0.16)
H21: at (0.36, -0.47, 1.89); force (-0.75, -0.07, -0.64)
H22: at (2.22, -0.97, 0.67); force (0.78, 0.17, 0.50)
H23: at (3.45, -1.59, -1.45); force (-0.91, -0.03, -0.12)
H24: at (-0.34, -1.94, -3.43); force (0.28, 0.24, 1.07)
H25: at (-1.52, -1.25, -1.32); force (0.50, -0.02, -0.01)

Bond to hydrogen, length, relaxed length, force on H away from its neighbour:
C2–H16 1.10 1.10 0.15
C4–H17 1.14 1.10 -1.40
C4–H18 1.06 1.08 1.30
O7–H19 0.97 0.97 -0.40
C8–H20 1.10 1.09 -0.37
C8–H21 1.13 1.09 -0.98
C10–H22 1.07 1.08 0.84
C11–H23 1.10 1.08 -0.90
C14–H24 1.12 1.08 -1.09
C15–H25 1.09 1.08 -0.50

## CP(C)[C@H]1[C@@H]2[C@@H](C3CCC3)[C@@H]21

Energy above the relaxed shape: 2.13 eV

C1: at (2.44, 1.28, 3.02); force (0.46, -3.30, -1.66)
P2: at (2.56, 1.16, 1.14); force (0.67, -0.32, -0.04)
C3: at (3.90, -0.18, 0.95); force (-0.14, 2.54, 8.70)
C4: at (1.08, 0.13, 0.71); force (3.58, 0.14, 2.94)
C5: at (-0.08, 0.88, 0.37); force (-3.20, 1.44, -1.01)
C6: at (-0.77, -0.24, -0.38); force (-0.27, 1.20, -2.17)
C7: at (-1.79, 0.17, -1.49); force (1.00, -0.94, 1.13)
C8: at (-3.24, 0.13, -0.96); force (-0.47, -1.66, 2.08)
C9: at (-3.27, -1.32, -1.56); force (-4.67, 0.60, -1.34)
C10: at (-2.12, -1.06, -2.46); force (-0.12, 3.56, -1.51)
C11: at (0.69, 0.15, -0.70); force (-3.66, -2.45, 3.78)
H12: at (2.31, 0.22, 3.39); force (0.07, 1.26, -0.08)
H13: at (1.60, 1.86, 3.25); force (-1.52, 1.03, 0.53)
H14: at (3.32, 1.70, 3.44); force (0.87, 0.45, 0.32)
H15: at (3.96, -0.52, 0.06); force (0.84, -1.84, -5.72)
H16: at (3.64, -1.01, 1.66); force (-0.01, 0.56, -0.80)
H17: at (4.86, 0.23, 1.48); force (-1.45, -0.60, -1.67)
H18: at (1.01, -0.76, 1.37); force (-0.21, 0.12, -0.64)
H19: at (-0.44, 1.98, 0.40); force (1.08, -2.22, 0.08)
H20: at (-1.01, -1.24, 0.08); force (0.49, 0.87, -0.10)
H21: at (-1.51, 1.11, -1.93); force (0.42, 0.30, -0.26)
H22: at (-3.93, 0.76, -1.50); force (0.00, 0.27, 0.01)
H23: at (-3.45, 0.18, 0.21); force (0.67, 0.17, -2.60)
H24: at (-4.31, -1.56, -2.07); force (2.01, 0.19, 0.84)
H25: at (-3.10, -2.08, -0.88); force (0.40, -1.21, 1.39)
H26: at (-1.37, -1.79, -2.57); force (0.77, -0.72, -0.22)
H27: at (-2.43, -0.59, -3.48); force (0.49, -1.15, 1.60)
H28: at (1.13, 0.60, -1.46); force (1.89, 1.71, -3.59)

Bond to hydrogen, length, relaxed length, force on H away from its neighbour:
C1–H12 1.13 1.09 -1.22
C1–H13 1.05 1.09 1.91
C1–H14 1.06 1.09 1.03
C3–H15 0.95 1.09 6.04
C3–H16 1.12 1.09 -0.92
C3–H17 1.17 1.09 -2.16
C4–H18 1.11 1.09 -0.46
C5–H19 1.16 1.07 -2.44
C6–H20 1.13 1.09 -0.92
C7–H21 1.07 1.08 0.48
C8–H22 1.08 1.09 0.15
C8–H23 1.19 1.09 -2.67
C9–H24 1.18 1.09 -2.17
C9–H25 1.03 1.09 1.87
C10–H26 1.05 1.08 1.07
C10–H27 1.17 1.09 -2.00
C11–H28 0.99 1.08 4.39

## O=C(O)CC[C@@H](F)Br

Energy above the relaxed shape: 0.23 eV

O1: at (1.44, -0.52, -1.24); force (-0.24, -0.05, 0.16)
C2: at (0.32, -0.14, -1.48); force (-0.27, 0.81, -0.14)
O3: at (-0.25, -0.28, -2.69); force (0.06, -0.14, -0.07)
C4: at (-0.63, 0.61, -0.54); force (1.25, -5.04, 2.31)
C5: at (0.01, 0.72, 0.87); force (-0.32, 0.60, -0.57)
C6: at (0.30, -0.56, 1.61); force (-0.08, -0.06, -0.24)
F7: at (0.85, -0.26, 2.82); force (-0.03, 0.04, -0.06)
Br8: at (-1.33, -1.58, 1.93); force (0.00, 0.01, -0.02)
H9: at (0.40, -0.72, -3.25); force (-0.04, -0.02, 0.00)
H10: at (-0.87, 1.50, -0.94); force (-0.86, 3.13, -1.34)
H11: at (-1.53, -0.04, -0.46); force (0.45, 0.71, -0.20)
H12: at (-0.66, 1.32, 1.49); force (0.06, 0.01, 0.10)
H13: at (0.96, 1.25, 0.78); force (0.03, 0.01, 0.07)
H14: at (0.97, -1.23, 1.07); force (0.00, 0.00, 0.03)

Bond to hydrogen, length, relaxed length, force on H away from its neighbour:
O3–H9 0.96 0.96 -0.02
C4–H10 1.00 1.08 3.51
C4–H11 1.11 1.09 -0.79
C5–H12 1.09 1.09 0.03
C5–H13 1.09 1.09 0.03
C6–H14 1.09 1.09 -0.01

## C#CCCC(=O)/N=C\N(C)C

Energy above the relaxed shape: 2.32 eV

C1: at (2.45, 1.32, 1.94); force (-2.40, 3.10, -5.48)
C2: at (1.99, 1.93, 0.89); force (4.37, -5.64, 10.05)
C3: at (1.66, 2.59, -0.24); force (-1.57, -1.16, -4.34)
C4: at (1.15, 1.64, -1.35); force (2.76, -4.86, 4.75)
C5: at (-0.14, 0.91, -0.96); force (3.68, -2.34, -4.32)
O6: at (-0.92, 1.45, -0.31); force (-4.12, 2.34, 3.48)
N7: at (-0.37, -0.29, -1.70); force (0.76, 2.01, 0.20)
C8: at (-1.07, -1.26, -1.26); force (1.17, 1.22, 1.73)
N9: at (-1.26, -1.68, -0.01); force (1.34, 3.16, 1.59)
C10: at (-2.18, -2.65, 0.29); force (-3.28, -0.33, 0.40)
C11: at (-0.71, -0.93, 1.17); force (3.62, -0.56, -3.41)
H12: at (2.79, 0.81, 2.83); force (-0.23, 0.24, -0.41)
H13: at (0.87, 3.19, -0.06); force (-2.57, 2.42, 0.73)
H14: at (2.41, 3.14, -0.68); force (1.98, 1.33, -0.59)
H15: at (1.98, 0.84, -1.50); force (-1.39, 1.13, 0.11)
H16: at (1.09, 2.11, -2.20); force (-0.79, 2.65, -4.71)
H17: at (-1.47, -1.86, -1.98); force (-1.32, -2.07, -1.96)
H18: at (-2.55, -3.09, -0.60); force (-0.25, -0.53, -0.91)
H19: at (-3.11, -2.34, 0.84); force (0.79, 0.42, -0.48)
H20: at (-1.80, -3.40, 0.89); force (1.15, -1.77, 1.26)
H21: at (0.38, -0.55, 0.91); force (-1.97, -0.97, 0.31)
H22: at (-1.16, -0.03, 1.43); force (-1.58, 1.20, 0.44)
H23: at (-0.57, -1.64, 1.92); force (-0.15, -0.96, 1.55)

Bond to hydrogen, length, relaxed length, force on H away from its neighbour:
C1–H12 1.08 1.06 -0.52
C3–H13 1.01 1.09 3.58
C3–H14 1.03 1.09 2.41
C4–H15 1.16 1.09 -1.78
C4–H16 0.97 1.09 5.44
C8–H17 1.02 1.09 3.12
C10–H18 1.06 1.09 1.07
C10–H19 1.12 1.09 -0.77
C10–H20 1.03 1.09 2.44
C11–H21 1.18 1.09 -2.19
C11–H22 1.04 1.09 1.83
C11–H23 1.04 1.09 1.75